Computed positions (Å) and forces (eV/Å, ±0.009), distorted molecules. Atoms in the order of the SMILES, hydrogens last

## CC(=O)O[C@H](O)/C=C/C(=O)CO

Energy above the relaxed shape: 0.52 eV

atom,x (Å),y (Å),z (Å),Fx (eV/Å),Fy (eV/Å),Fz (eV/Å)
C1,2.95,1.18,-2.30,-3.23,1.29,0.24
C2,2.66,0.21,-1.20,2.50,0.08,0.70
O3,3.58,-0.42,-0.66,-1.63,0.35,-0.44
O4,1.38,0.16,-0.80,0.36,1.13,-1.51
C5,1.14,-0.67,0.27,-0.26,-1.61,1.26
O6,1.38,-1.99,-0.04,-0.49,-0.75,-0.20
C7,-0.29,-0.58,0.68,-0.28,0.49,0.50
C8,-1.10,0.38,0.20,-1.88,-2.04,2.48
C9,-2.56,0.50,0.67,3.24,-0.83,-0.94
O10,-3.21,1.36,0.16,-1.63,1.37,-0.43
C11,-3.12,-0.45,1.65,1.08,-0.47,1.51
O12,-4.43,-0.16,1.93,-0.62,-0.96,0.85
H13,2.35,0.87,-3.17,0.27,0.20,0.11
H14,3.96,1.26,-2.56,1.38,-0.20,-0.07
H15,2.55,2.22,-2.02,0.59,-1.58,-0.32
H16,1.81,-0.40,1.08,0.10,0.41,0.31
H17,2.32,-2.12,-0.12,0.50,0.06,-0.01
H18,-0.63,-1.28,1.47,0.40,0.48,-0.81
H19,-0.80,1.08,-0.49,0.59,1.42,-1.47
H20,-2.97,-1.48,1.30,-0.15,0.23,-0.03
H21,-2.51,-0.37,2.61,-0.45,-0.08,-0.95
H22,-4.67,0.56,1.37,-0.38,1.00,-0.78

## SN1CCN=N1

Energy above the relaxed shape: 0.10 eV

atom,x (Å),y (Å),z (Å),Fx (eV/Å),Fy (eV/Å),Fz (eV/Å)
S1,-1.12,1.23,1.86,-0.69,-0.08,-0.74
N2,-0.70,0.21,0.55,-0.59,-0.39,0.60
C3,0.44,0.54,-0.30,-0.14,-0.52,0.58
C4,0.73,-0.81,-0.87,0.36,-0.56,-0.06
N5,0.20,-1.75,0.15,-0.88,0.00,0.32
N6,-0.63,-1.19,0.89,1.15,0.68,-0.70
H7,-2.34,1.60,1.34,0.67,-0.10,0.43
H8,1.26,0.96,0.27,0.43,0.07,0.39
H9,0.15,1.24,-1.03,-0.42,0.84,-0.86
H10,0.17,-1.02,-1.79,0.26,0.08,0.26
H11,1.79,-1.01,-1.00,-0.16,-0.03,-0.21